# Isomers, computed (gas phase, 298.15 K)

## C13H21F2NO3 (±0.3 kcal/mol)

| isomer | enthalpy above the lowest of these (kcal/mol) |
| --- | --- |
| O=C(O[C@H]1C[C@@H](C(F)F)CCNCO1)C1CCCC1 | 0.0 |
| O=C(O[C@H]1C[C@H](C(F)F)CCNCO1)C1CCCC1 | 1.5 |

## C3H3BrF3NO (±0.19 kcal/mol)

| isomer | enthalpy above the lowest of these (kcal/mol) |
| --- | --- |
| FC(F)(F)O[C@H]1N[C@@H]1Br | 0.0 |
| FC(F)(F)O[C@H]1N[C@H]1Br | 2.3 |

## C6H4FNO2 (±0.2 kcal/mol)

| isomer | enthalpy above the lowest of these (kcal/mol) |
| --- | --- |
| C#C[C@H]1C(=O)NC(=O)[C@@H]1F | 0.0 |
| C#C[C@H]1C(=O)NC(=O)[C@H]1F | 1.2 |

## C7H11NO2 (±0.5 kcal/mol)

| isomer | enthalpy above the lowest of these (kcal/mol) |
| --- | --- |
| CC(C)[C@H]1CC(=O)NC1=O | 0.0 |
| NC[C@H]1CC[C@@H](C=O)C1=O | 35.5 |
| CO[C@H]1CCC[C@H](C#N)O1 | 46.3 |

## C12H16BrN5O3S (±0.3 kcal/mol)

| isomer | enthalpy above the lowest of these (kcal/mol) |
| --- | --- |
| CN1CCC[C@]2(Br)[C@H](/C(=C(/O)c3cnncn3)S(N)(=O)=O)[C@H]12 | 0.0 |
| CN1CCC[C@]2(Br)[C@H]1[C@H]2/C(=C(/O)c1cnncn1)S(N)(=O)=O | 0.8 |
| CN1CCC[C@]2(Br)[C@H](/C(=C(\O)c3cnncn3)S(N)(=O)=O)[C@H]12 | 2.6 |
| CN1CCC[C@]2(Br)[C@H]1[C@H]2/C(=C(\O)c1cnncn1)S(N)(=O)=O | 5.5 |

## C10H22O2 (±0.5 kcal/mol)

| isomer | enthalpy above the lowest of these (kcal/mol) |
| --- | --- |
| CO[C@](O)(CC(C)C)C(C)(C)C | 0.0 |
| CC(C)(C)[C@H](CCO)CCCO | 4.3 |
| COC(CC(C)C)(OC)C(C)C | 12.2 |

## C16H24N4O4 (±0.3 kcal/mol)

| isomer | enthalpy above the lowest of these (kcal/mol) |
| --- | --- |
| N[C@]1(OCCC[C@@H]2CCCCOC2)Cc2cnnnc2[C@@H]1C(=O)O | 0.0 |
| N[C@]1(OCCC[C@H]2CCCCOC2)Cc2cnnnc2[C@@H]1C(=O)O | 1.5 |
| N[C@]1(OCCC[C@H]2CCCCOC2)Cc2cnnnc2[C@H]1C(=O)O | 1.6 |
| N[C@]1(OCCC[C@@H]2CCCCOC2)Cc2cnnnc2[C@H]1C(=O)O | 3.1 |

## C7H13N (±0.4 kcal/mol)

| isomer | enthalpy above the lowest of these (kcal/mol) |
| --- | --- |
| C=C[C@H]1CCCCN1 | 0.0 |
| C=CN1CCCCC1 | 0.2 |
| C=CC1CCNCC1 | 1.2 |
| C=CN1CC[C@H](C)C1 | 2.4 |